Computed enthalpies of homolysis (gas phase, 298.15 K, ±0.5 kcal/mol)

N#CC=CC(N)O

bond	radicals formed	enthalpy of homolysis (kcal/mol)
C-C	[C]#N + [CH]=CC(N)O	132.9
C-C	[CH]=CC#N + N[CH]O	100.0
C-N	N#CC=C[CH]O + amino radical, [NH2]	69.4
C-O	N#CC=C[CH]N + hydroxyl radical, [OH]	71.4
C-H	N#C[C]=CC(N)O + hydrogen atom, [H]	107.1
C-H	N#CC=[C]C(N)O + hydrogen atom, [H]	112.2
C-H	N#CC=C[C](N)O + hydrogen atom, [H]	73.4
N-H	N#CC=CC([NH])O + hydrogen atom, [H]	102.9
O-H	N#CC=CC(N)[O] + hydrogen atom, [H]	106.6

C=NC(=O)CCC(=O)O

bond	radicals formed	enthalpy of homolysis (kcal/mol)
C-N	C=[N] + O=[C]CCC(=O)O	76.0
C-C	C=N[C]=O + [CH2]CC(=O)O	72.4
C-C	[CH2]C(=O)N=C + [CH2]C(=O)O	83.1
C-C	[CH2]CC(=O)N=C + O=[C]O	94.8
C-O	C=NC(=O)CC[C]=O + hydroxyl radical, [OH]	110.5
C-H	[CH]=NC(=O)CCC(=O)O + hydrogen atom, [H]	99.4
C-H	C=NC(=O)[CH]CC(=O)O + hydrogen atom, [H]	95.1
C-H	C=NC(=O)C[CH]C(=O)O + hydrogen atom, [H]	96.7
O-H	C=NC(=O)CCC([O])=O + hydrogen atom, [H]	111.0

C=CCCC(=N)CCl

bond	radicals formed	enthalpy of homolysis (kcal/mol)
C-C	vinyl radical, [CH]=C + [CH2]CC(=N)CCl	100.2
C-C	allyl radical, [CH2]C=C + [CH2]C(=N)CCl	66.1
C-C	[CH2]CC=C + N=[C]CCl	91.2
C-C	C=CCC[C]=N + [CH2]Cl	85.4
C-Cl	[CH2]C(=N)CCC=C + chlorine atom, [Cl]	74.6
C-H	[CH]=CCCC(=N)CCl + hydrogen atom, [H]	111.1
C-H	C=[C]CCC(=N)CCl + hydrogen atom, [H]	107.1
C-H	C=C[CH]CC(=N)CCl + hydrogen atom, [H]	85.1
C-H	C=CC[CH]C(=N)CCl + hydrogen atom, [H]	90.8
N-H	C=CCCC(=[N])CCl + hydrogen atom, [H]	91.0
C-H	C=CCCC(=N)[CH]Cl + hydrogen atom, [H]	88.4

COC(O)CB(O)O

bond	radicals formed	enthalpy of homolysis (kcal/mol)
C-O	methyl radical, [CH3] + [O]C(O)CB(O)O	83.9
C-O	methoxy radical, C[O] + O[CH]CB(O)O	91.2
C-O	CO[CH]CB(O)O + hydroxyl radical, [OH]	99.3
C-C	CO[CH]O + [CH2]B(O)O	88.0
C-B	[CH2]C(O)OC + O[B]O	107.9
B-O	COC(O)C[B]O + hydroxyl radical, [OH]	151.0
C-H	[CH2]OC(O)CB(O)O + hydrogen atom, [H]	97.8
C-H	CO[C](O)CB(O)O + hydrogen atom, [H]	98.5
O-H	COC([O])CB(O)O + hydrogen atom, [H]	105.6
C-H	COC(O)[CH]B(O)O + hydrogen atom, [H]	96.7
O-H	COC(O)CB([O])O + hydrogen atom, [H]	115.5

Cc1cc(C#N)no1

bond	radicals formed	enthalpy of homolysis (kcal/mol)
C-C	methyl radical, [CH3] + N#Cc1c[c]on1	114.6
C-C	Cc1c[c]no1 + [C]#N	133.1
C-H	[CH2]c1cc(C#N)no1 + hydrogen atom, [H]	90.8
C-H	Cc1[c]c(C#N)no1 + hydrogen atom, [H]	122.8

C=Cc1ccc(F)s1

bond	radicals formed	enthalpy of homolysis (kcal/mol)
C-C	vinyl radical, [CH]=C + Fc1cc[c]s1	122.4
C-F	C=Cc1cc[c]s1 + fluorine atom, [F]	124.1
C-H	[CH]=Cc1ccc(F)s1 + hydrogen atom, [H]	111.7
C-H	C=[C]c1ccc(F)s1 + hydrogen atom, [H]	102.4
C-H	C=Cc1[c]cc(F)s1 + hydrogen atom, [H]	115.6
C-H	C=Cc1c[c]c(F)s1 + hydrogen atom, [H]	117.9